Reaction enthalpies from bond strengths, computed (gas phase, 298.15 K, bond dissociation enthalpies in kcal/mol, ±0.5 kcal/mol):

Fc1cocc1Cl + N → Nc1cocc1F + Cl
Broken: C-Cl in Fc1cocc1Cl 100.5, N-H in N 107.2
Formed: C-N in Nc1cocc1F 108.2, Cl-H in Cl 103.0
ΔH = 207.7 - 211.2 = -3.5 kcal/mol

COC(C)=S + Br → CBr + CC(O)=S
Broken: C-O in COC(C)=S 62.8, Br-H in Br 87.2
Formed: C-Br in CBr 70.2, O-H in CC(O)=S 84.6
ΔH = 150.0 - 154.8 = -4.8 kcal/mol

CCSCC(=O)OC + Cl → COC(=O)CSCCCl + [H][H]
Broken: C-H in CCSCC(=O)OC 101.4, Cl-H in Cl 103.0
Formed: C-Cl in COC(=O)CSCCCl 84.2, H-H in [H][H] 104.1
ΔH = 204.4 - 188.3 = 16.1 kcal/mol